## Conformers of O=C(O)C[C@H](c1nsnc1O)[C@]1(C(=O)O)CCC[C@H]2NCN[C@@H]21, calculated (gas phase, atoms numbered as in the SMILES, hydrogens last, ±0.1 kcal/mol)

conformer,shape,ΔE (kcal/mol)
1,O1-C2-O3-H24 2°; O1-C2-C4-C5 33°; C2-C4-C5-C6 -145°; C4-C5-C6-N7 -38°; N9-C10-O11-H28 -133°; C5 on C12 axial; C13 on C12 equatorial; N20 on C19 equatorial; N22 on C23 equatorial; hydrogen bond O11-H···N22 1.69 Å,0.00
2,O1-C2-O3-H24 170°; O1-C2-C4-C5 -83°; C2-C4-C5-C6 -61°; C4-C5-C6-N7 -34°; N9-C10-O11-H28 -134°; C5 on C12 axial; C13 on C12 equatorial; N20 on C19 equatorial; N22 on C23 equatorial; hydrogen bond O3-H···N7 2.16 Å; hydrogen bond O11-H···N22 1.67 Å,3.41
3,O1-C2-O3-H24 -174°; O1-C2-C4-C5 122°; C2-C4-C5-C6 80°; C4-C5-C6-N7 -40°; N9-C10-O11-H28 -133°; C5 on C12 axial; C13 on C12 equatorial; N20 on C19 equatorial; N22 on C23 equatorial; hydrogen bond O3-H···N7 1.78 Å; hydrogen bond O11-H···N22 1.65 Å,4.37
4,O1-C2-O3-H24 5°; O1-C2-C4-C5 -142°; C2-C4-C5-C6 60°; C4-C5-C6-N7 -38°; N9-C10-O11-H28 -140°; C5 on C12 axial; C13 on C12 equatorial; N20 on C19 equatorial; N22 on C23 equatorial; hydrogen bond O11-H···N22 1.67 Å,6.31
5,O1-C2-O3-H24 0°; O1-C2-C4-C5 0°; C2-C4-C5-C6 -64°; C4-C5-C6-N7 -41°; N9-C10-O11-H28 5°,6.94